Calculated reaction energies (gas phase, 298.15 K, ±0.7 kcal/mol)

reaction                                                      type                                heat of reaction (kcal/mol)  ΔG (kcal/mol)
CS(=O)(=O)N1CCN(O)CC1 + ClCl -> CS(=O)(=O)N1CCN(O)CC1Cl + Cl  chlorination of a saturated carbon  -31.8                        -31.0
CS(=O)(=O)N1CCN(O)CC1 + ClCl -> O=S(=O)(CCl)N1CCN(O)CC1 + Cl  chlorination of a saturated carbon  -23.1                        -22.5